# Computed reaction enthalpies from bond strengths (gas phase, 298.15 K, bond dissociation enthalpies in kJ/mol, ±2 kJ/mol)

FCCCC(F)(F)F + hydrogen peroxide (OO) → OCC(F)(F)F + OCCF
Broken: C-C in FCCCC(F)(F)F 392.6, O-O in hydrogen peroxide (OO) 209.5
Formed: C-O in OCC(F)(F)F 397.9, C-O in OCCF 399.7
ΔH = 602.1 - 797.6 = -195.5 kJ/mol

FCCCCCc1ccccc1 + chlorine (ClCl) → FCCCC(Cl)Cc1ccccc1 + hydrogen chloride (Cl)
Broken: C-H in FCCCCCc1ccccc1 416.0, Cl-Cl in chlorine (ClCl) 242.0
Formed: C-Cl in FCCCC(Cl)Cc1ccccc1 361.2, H-Cl in hydrogen chloride (Cl) 431.1
ΔH = 658.0 - 792.3 = -134.3 kJ/mol

FCCCCS + hydrogen peroxide (OO) → OCCCS + OCF
Broken: C-C in FCCCCS 384.7, O-O in hydrogen peroxide (OO) 209.5
Formed: C-O in OCCCS 394.0, C-O in OCF 431.5
ΔH = 594.2 - 825.5 = -231.3 kJ/mol